Calculated positions (Å), relaxed positions (Å), forces (eV/Å, ±0.009) and work on the way back, half of force times distance (eV), distorted molecules. Atoms in the order of the SMILES, hydrogens last

CN(C)[C@H]1CCC=C1F:

| atom | x (Å) | y (Å) | z (Å) | x0 (Å) | y0 (Å) | z0 (Å) | Fx (eV/Å) | Fy (eV/Å) | Fz (eV/Å) | work (eV) |
| --- | --- | --- | --- | --- | --- | --- | --- | --- | --- | --- |
| C1 | -1.157 | -1.108 | 0.827 | -1.080 | -1.033 | 0.888 | 2.845 | 3.006 | 3.170 | 0.319 |
| N2 | 0.430 | -0.568 | 1.148 | 0.304 | -0.644 | 1.093 | -4.515 | -4.652 | 0.124 | 0.458 |
| C3 | 0.400 | -0.109 | 2.511 | 0.471 | -0.025 | 2.398 | 4.668 | 10.643 | -8.889 | 1.115 |
| C4 | 0.928 | 0.114 | 0.065 | 0.845 | 0.174 | 0.007 | -1.551 | 3.215 | -2.491 | 0.233 |
| C5 | 0.890 | -0.520 | -1.445 | 0.885 | -0.568 | -1.344 | -0.991 | -5.613 | 9.709 | 0.627 |
| C6 | -0.157 | -0.007 | -2.110 | -0.231 | 0.028 | -2.234 | -6.934 | 2.410 | -6.320 | 0.691 |
| C7 | -0.684 | 1.277 | -1.604 | -0.582 | 1.317 | -1.545 | 4.698 | -1.003 | 6.898 | 0.423 |
| C8 | 0.031 | 1.290 | -0.336 | 0.023 | 1.379 | -0.365 | -2.520 | 2.733 | -3.122 | 0.177 |
| F9 | -0.068 | 2.387 | 0.501 | -0.109 | 2.384 | 0.515 | 0.120 | -1.050 | -0.249 | -0.003 |
| H10 | -1.864 | -0.205 | 0.967 | -1.777 | -0.183 | 0.911 | 1.061 | -1.352 | -0.811 | 0.054 |
| H11 | -1.022 | -1.512 | -0.148 | -1.191 | -1.540 | -0.068 | -0.820 | -0.746 | -0.302 | 0.068 |
| H12 | -1.254 | -1.696 | 1.765 | -1.367 | -1.730 | 1.675 | -0.381 | -0.481 | -1.440 | 0.095 |
| H13 | -0.162 | 0.821 | 2.560 | -0.147 | 0.871 | 2.537 | -0.835 | -0.054 | 0.609 | -0.015 |
| H14 | 1.413 | 0.291 | 2.656 | 1.515 | 0.252 | 2.538 | 0.082 | -0.408 | 0.614 | -0.024 |
| H15 | 0.195 | -0.757 | 3.085 | 0.203 | -0.748 | 3.167 | -2.941 | -8.632 | 7.688 | 0.265 |
| H16 | 1.849 | 0.565 | 0.342 | 1.845 | 0.472 | 0.324 | 1.341 | 0.038 | -0.011 | -0.004 |
| H17 | 0.761 | -1.620 | -1.190 | 0.784 | -1.641 | -1.190 | 0.151 | 0.925 | -0.595 | -0.008 |
| H18 | 1.780 | -0.470 | -1.768 | 1.851 | -0.394 | -1.813 | 6.244 | 0.955 | -2.924 | 0.324 |
| H19 | -1.051 | -0.612 | -2.344 | -1.102 | -0.627 | -2.297 | 0.411 | -0.689 | 0.649 | 0.010 |
| H20 | 0.117 | 0.202 | -3.106 | 0.116 | 0.191 | -3.254 | 0.660 | 0.203 | -1.672 | 0.122 |
| H21 | -1.259 | 2.068 | -1.977 | -1.250 | 2.068 | -1.939 | -0.792 | 0.553 | -0.639 | -0.016 |

Sum of the work: 4.910 eV. Energy above the relaxed shape: 4.783 eV

C=C(CO/C=C\c1ccncc1)c1ccncc1:

| atom | x (Å) | y (Å) | z (Å) | x0 (Å) | y0 (Å) | z0 (Å) | Fx (eV/Å) | Fy (eV/Å) | Fz (eV/Å) | work (eV) |
| --- | --- | --- | --- | --- | --- | --- | --- | --- | --- | --- |
| C1 | 2.481 | -1.068 | 2.671 | 2.463 | -1.063 | 2.689 | -0.592 | -0.507 | 1.092 | 0.014 |
| C2 | 1.758 | -0.237 | 1.933 | 1.744 | -0.233 | 1.925 | -0.740 | 0.603 | -0.695 | 0.009 |
| C3 | 2.432 | 0.583 | 0.846 | 2.429 | 0.579 | 0.859 | -0.115 | -0.182 | 0.752 | 0.005 |
| O4 | 1.763 | 0.561 | -0.396 | 1.737 | 0.547 | -0.386 | -0.091 | -0.609 | -0.399 | 0.003 |
| C5 | 1.674 | -0.685 | -0.951 | 1.667 | -0.687 | -0.947 | -1.063 | 0.386 | -0.778 | 0.002 |
| C6 | 0.749 | -1.047 | -1.876 | 0.765 | -1.028 | -1.877 | 0.544 | 0.919 | 0.263 | 0.013 |
| C7 | -0.331 | -0.229 | -2.473 | -0.322 | -0.225 | -2.428 | 1.656 | 0.907 | 2.366 | 0.063 |
| C8 | -1.258 | -0.807 | -3.244 | -1.254 | -0.840 | -3.270 | -0.630 | -2.300 | -1.342 | 0.054 |
| C9 | -2.300 | -0.082 | -3.767 | -2.300 | -0.100 | -3.800 | -1.417 | -1.716 | -1.523 | 0.041 |
| N10 | -2.484 | 1.181 | -3.559 | -2.487 | 1.201 | -3.561 | -0.657 | 1.357 | -0.040 | 0.015 |
| C11 | -1.599 | 1.760 | -2.757 | -1.593 | 1.788 | -2.761 | -0.171 | 1.848 | 0.184 | 0.025 |
| C12 | -0.548 | 1.134 | -2.175 | -0.512 | 1.139 | -2.179 | 2.147 | -0.197 | 0.951 | 0.036 |
| C13 | 0.278 | -0.043 | 2.121 | 0.288 | -0.049 | 2.103 | 0.873 | -0.181 | -0.127 | 0.006 |
| C14 | -0.530 | -1.062 | 2.649 | -0.513 | -1.061 | 2.634 | 0.859 | -0.179 | -0.283 | 0.009 |
| C15 | -1.890 | -0.851 | 2.774 | -1.872 | -0.840 | 2.800 | -0.446 | -0.855 | 0.968 | 0.004 |
| N16 | -2.487 | 0.292 | 2.454 | -2.487 | 0.300 | 2.472 | 0.297 | 0.614 | -0.453 | -0.002 |
| C17 | -1.707 | 1.265 | 1.931 | -1.722 | 1.259 | 1.949 | 0.020 | -0.749 | 0.241 | 0.004 |
| C18 | -0.318 | 1.155 | 1.733 | -0.353 | 1.136 | 1.743 | -2.539 | -2.180 | 1.374 | 0.072 |
| H19 | 2.010 | -1.577 | 3.518 | 2.022 | -1.606 | 3.512 | 0.258 | 0.081 | -0.331 | 0.001 |
| H20 | 3.529 | -1.236 | 2.540 | 3.522 | -1.194 | 2.519 | 0.392 | 0.051 | -0.227 | 0.002 |
| H21 | 3.465 | 0.252 | 0.794 | 3.454 | 0.226 | 0.728 | 0.225 | -0.168 | -0.409 | 0.014 |
| H22 | 2.460 | 1.626 | 1.111 | 2.462 | 1.633 | 1.132 | -0.053 | 0.415 | 0.215 | 0.004 |
| H23 | 2.408 | -1.391 | -0.630 | 2.407 | -1.400 | -0.604 | 0.406 | -0.364 | 0.256 | 0.005 |
| H24 | 0.878 | -2.047 | -2.257 | 0.851 | -2.039 | -2.252 | -0.127 | -0.169 | -0.050 | 0.001 |
| H25 | -1.158 | -1.867 | -3.478 | -1.164 | -1.892 | -3.506 | -0.175 | 0.207 | -0.037 | -0.002 |
| H26 | -3.044 | -0.576 | -4.436 | -3.026 | -0.574 | -4.449 | 0.677 | 0.323 | 0.619 | 0.002 |
| H27 | -1.712 | 2.835 | -2.596 | -1.748 | 2.844 | -2.576 | -0.162 | -0.339 | -0.020 | 0.001 |
| H28 | 0.189 | 1.678 | -1.534 | 0.169 | 1.686 | -1.548 | -0.971 | -0.509 | -0.718 | 0.013 |
| H29 | -0.062 | -2.022 | 2.906 | -0.091 | -2.023 | 2.892 | -0.424 | 0.465 | -0.082 | 0.006 |
| H30 | -2.522 | -1.650 | 3.242 | -2.502 | -1.618 | 3.210 | 0.522 | 0.855 | -0.645 | 0.029 |
| H31 | -2.248 | 2.153 | 1.655 | -2.229 | 2.175 | 1.674 | 0.062 | 0.277 | -0.076 | 0.003 |
| H32 | 0.183 | 1.945 | 1.334 | 0.193 | 1.958 | 1.304 | 1.436 | 1.898 | -1.044 | 0.035 |

Sum of the work: 0.489 eV. Energy above the relaxed shape: 0.478 eV